Calculated electron affinities of radicals (gas phase, 298.15 K, machine-learned potential, ±0.6 kcal/mol)

radical: anion, electron affinity (kcal/mol)
[O]CCc1ccsn1: [O-]CCc1ccsn1, 52.2
CC(C)c1ccc([NH])nn1: CC(C)c1ccc([NH-])nn1, 51.2
[O]C(=O)C1CCCCc2cc3nn[nH]c3nc21: O=C([O-])C1CCCCc2cc3nn[nH]c3nc21, 90.0
O=C(O)[C]1CCCCc2cc3nn[nH]c3nc21: O=C(O)[C-]1CCCCc2cc3nn[nH]c3nc21, 63.4
O=C(O)C1CCCCc2cc3c(nc21)[N]N=N3: O=C(O)C1CCCCc2cc3nn[n-]c3nc21, 99.3
CCc1cc([O])ccn1: CCc1cc([O-])ccn1, 67.9
[CH2]S(=O)(=O)NCC#N: [CH2-]S(=O)(=O)NCC#N, 61.7
CS(=O)(=O)[N]CC#N: CS(=O)(=O)[N-]CC#N, 82.7
CS(=O)(=O)N[CH]C#N: CS(=O)(=O)N[CH-]C#N, 49.2
[CH2]S(=O)(=O)c1cc2ccc(S)cc2o1: [CH2-]S(=O)(=O)c1cc2ccc(S)cc2o1, 63.2
CS(=O)(=O)c1cc2ccc([S])cc2o1: CS(=O)(=O)c1cc2ccc([S-])cc2o1, 66.0
[CH2]C(=O)NCNS(=O)(=O)c1cccc(F)c1: [CH2-]C(=O)NCNS(=O)(=O)c1cccc(F)c1, 55.0
CC(=O)[N]CNS(=O)(=O)c1cccc(F)c1: CC(=O)[N-]CNS(=O)(=O)c1cccc(F)c1, 82.4
CC(=O)NC[N]S(=O)(=O)c1cccc(F)c1: CC(=O)NC[N-]S(=O)(=O)c1cccc(F)c1, 86.5
CN(C)C1=Cc2cccc(Cl)c2[N]1: CN(C)c1cc2cccc(Cl)c2[n-]1, 54.7